A relaxed molecule: computed positions (Å); atoms in no particular order

23
C10H11NO
C -2.68 -2.05 -1.54
H -0.61 0.89 2.27
H 2.07 0.54 -1.04
C 1.47 0.67 2.77
C 2.98 0.46 0.91
N -0.29 0.97 -1.82
C 2.76 0.52 2.29
H -2.14 -2.67 -2.26
H 3.98 0.35 0.53
H -0.10 -1.15 -1.42
C -0.81 -0.33 -1.39
C 0.40 0.77 1.89
H 1.30 0.72 3.84
H -1.07 1.48 -2.23
C -2.24 -0.62 -1.68
C 1.91 0.56 0.03
O -3.00 0.27 -1.98
C -0.55 0.78 -0.41
H -1.44 1.24 -0.01
H -2.41 -2.42 -0.54
H -3.74 -2.13 -1.70
H 3.60 0.44 2.97
C 0.61 0.71 0.52

Bonds of each atom but hydrogen, with their lengths:
C1: H8 1.09, C15 1.50, H20 1.10, H21 1.07
C4: C7 1.38, C12 1.39, H13 1.08
C5: C7 1.40, H9 1.08, C16 1.39
N6: C11 1.46, H14 1.02, C18 1.45
C7: C4 1.38, C5 1.40, H22 1.08
C11: N6 1.46, H10 1.09, C15 1.49, C18 1.50
C12: H2 1.09, C4 1.39, C23 1.39
C15: C1 1.50, C11 1.49, O17 1.21
C16: H3 1.08, C5 1.39, C23 1.40
O17: C15 1.21
C18: N6 1.45, C11 1.50, H19 1.08, C23 1.49
C23: C12 1.39, C16 1.40, C18 1.49

Double bond: C15=O17
Aromatic bonds: C4:C7, C4:C12, C5:C7, C5:C16, C12:C23, C16:C23

SMILES: CC(=O)[C@H]1N[C@@H]1c1ccccc1

Atoms in the order of the SMILES: C1, C15, O17, C11, N6, C18, C23, C12, C4, C7, C5, C16